Computed conformers (isolated molecules, atoms numbered as in the SMILES, hydrogens last, ±0.1 kcal/mol)

CC(C)(C)CC(=O)/N=C\S:

{"conformer": "1", "shape": "C1-C2-C5-C6 179°; C2-C5-C6-O7 3°; C5-C6-N8-C9 178°; N8-C9-S10-H23 -179°", "delta_e_kcal_per_mol": 0.00}
{"conformer": "2", "shape": "C1-C2-C5-C6 175°; C2-C5-C6-O7 84°; C5-C6-N8-C9 137°; N8-C9-S10-H23 14°", "delta_e_kcal_per_mol": 0.04}
{"conformer": "3", "shape": "C1-C2-C5-C6 67°; C2-C5-C6-O7 -85°; C5-C6-N8-C9 -180°; N8-C9-S10-H23 -180°", "delta_e_kcal_per_mol": 0.14}
{"conformer": "4", "shape": "C1-C2-C5-C6 -175°; C2-C5-C6-O7 -80°; C5-C6-N8-C9 131°; N8-C9-S10-H23 14°", "delta_e_kcal_per_mol": 0.26}

CNc1ccc(CO)c2ccnnc12:

{"conformer": "1", "shape": "C1-N2-C3-C4 5°; C5-C6-C7-O8 118°; C6-C7-O8-H23 -51°", "delta_e_kcal_per_mol": 0.00}
{"conformer": "2", "shape": "C1-N2-C3-C4 -5°; C5-C6-C7-O8 -115°; C6-C7-O8-H23 179°", "delta_e_kcal_per_mol": 1.51}
{"conformer": "3", "shape": "C1-N2-C3-C4 -7°; C5-C6-C7-O8 -12°; C6-C7-O8-H23 -65°", "delta_e_kcal_per_mol": 2.04}
{"conformer": "4", "shape": "C1-N2-C3-C4 -151°; C5-C6-C7-O8 -117°; C6-C7-O8-H23 51°", "delta_e_kcal_per_mol": 7.11}
{"conformer": "5", "shape": "C1-N2-C3-C4 -151°; C5-C6-C7-O8 -113°; C6-C7-O8-H23 -179°", "delta_e_kcal_per_mol": 8.59}

F/C=C/C=C\C=C/CCl:

{"conformer": "1", "shape": "C2-C3-C4-C5 180°; C4-C5-C6-C7 178°; C6-C7-C8-Cl9 116°", "delta_e_kcal_per_mol": 0.00}
{"conformer": "2", "shape": "C2-C3-C4-C5 178°; C4-C5-C6-C7 -57°; C6-C7-C8-Cl9 122°", "delta_e_kcal_per_mol": 1.85}
{"conformer": "3", "shape": "C2-C3-C4-C5 40°; C4-C5-C6-C7 -170°; C6-C7-C8-Cl9 -109°", "delta_e_kcal_per_mol": 2.75}

CO[C@H](Cl)CCC(C)C:

{"conformer": "1", "shape": "C1-O2-C3-Cl4 -70°; O2-C3-C5-C6 -65°; C3-C5-C6-C7 -173°; C5-C6-C7-C8 -62°", "delta_e_kcal_per_mol": 0.00}
{"conformer": "2", "shape": "C1-O2-C3-Cl4 -70°; O2-C3-C5-C6 -65°; C3-C5-C6-C7 177°; C5-C6-C7-C8 -175°", "delta_e_kcal_per_mol": 0.01}
{"conformer": "3", "shape": "C1-O2-C3-Cl4 -69°; O2-C3-C5-C6 -176°; C3-C5-C6-C7 170°; C5-C6-C7-C8 61°", "delta_e_kcal_per_mol": 0.11}
{"conformer": "4", "shape": "C1-O2-C3-Cl4 -68°; O2-C3-C5-C6 56°; C3-C5-C6-C7 -179°; C5-C6-C7-C8 -63°", "delta_e_kcal_per_mol": 1.01}
{"conformer": "5", "shape": "C1-O2-C3-Cl4 -70°; O2-C3-C5-C6 -74°; C3-C5-C6-C7 67°; C5-C6-C7-C8 57°", "delta_e_kcal_per_mol": 1.03}